Distorted molecules, calculated forces (eV/Å, ±0.009) and positions (Å). Atoms in the order of the SMILES, hydrogens last

CO/C(CCc1ccccc1)=N/CC#N:

Energy above the relaxed shape: 9.75 eV

Forces:
C1 -9.31 6.51 -1.92
O2 4.60 -4.35 -4.99
C3 2.73 -4.54 -0.95
C4 -0.99 2.69 -2.30
C5 1.33 -8.35 3.32
C6 -1.21 8.34 2.93
C7 -3.90 -1.29 -8.98
C8 4.28 -9.89 4.15
C9 -2.13 5.42 -6.97
C10 1.14 -4.49 4.37
C11 0.62 6.22 6.35
N12 -3.50 2.34 0.19
C13 3.28 10.25 -1.40
C14 -5.53 -10.28 -3.90
N15 2.48 4.60 1.85
H16 5.69 -1.98 7.01
H17 -1.02 -1.67 1.22
H18 1.35 1.58 -0.16
H19 0.32 -0.05 2.04
H20 0.81 0.91 -0.58
H21 -0.22 0.01 -0.85
H22 -0.08 1.73 -0.13
H23 0.84 -0.68 4.91
H24 -0.03 6.70 4.01
H25 -0.13 0.56 0.00
H26 -0.80 1.52 -5.63
H27 0.02 -8.14 -5.86
H28 1.74 -2.10 0.30
H29 -2.39 -1.57 1.97

Positions:
C1 -0.27 -0.63 3.54
O2 0.10 -1.20 2.48
C3 -0.44 -0.97 1.31
C4 0.27 -1.90 0.27
C5 1.57 -0.91 -0.32
C6 1.31 0.22 -1.04
C7 1.25 1.51 -0.05
C8 0.46 2.68 -0.63
C9 0.52 2.61 -1.90
C10 0.68 1.68 -2.84
C11 0.98 0.42 -2.37
N12 -1.43 -0.28 1.22
C13 -2.08 -0.26 -0.04
C14 -2.77 -1.30 -0.44
N15 -3.35 -2.30 -0.84
H16 0.26 -0.80 4.28
H17 -0.20 0.52 3.30
H18 -1.34 -1.04 3.80
H19 -0.29 -2.03 -0.73
H20 0.41 -2.89 0.77
H21 2.15 -1.68 -0.84
H22 2.18 -0.99 0.59
H23 1.37 1.20 0.87
H24 0.67 3.40 -0.05
H25 0.27 3.55 -2.40
H26 0.61 1.64 -3.80
H27 1.00 -0.40 -2.79
H28 -2.86 0.69 -0.07
H29 -1.23 0.19 -0.91

Cc1nccc([Si](C)(C)C)n1:

Energy above the relaxed shape: 6.96 eV

Forces:
C1 2.36 6.79 6.18
C2 -0.10 0.54 -6.11
N3 -2.88 -3.30 -3.44
C4 -1.27 -0.21 4.36
C5 -4.20 -0.28 3.59
C6 10.35 3.69 -2.01
Si7 -7.67 2.80 -5.50
C8 2.42 6.25 0.71
C9 -0.81 -6.46 0.99
C10 -2.93 1.63 -1.69
N11 -0.55 -0.35 3.43
H12 1.10 -3.96 -0.67
H13 -0.11 -0.09 0.85
H14 -2.27 -0.94 -0.38
H15 -0.36 1.14 0.65
H16 -0.05 -2.54 -7.01
H17 1.45 -0.25 0.91
H18 -2.24 -0.64 0.47
H19 -0.70 -4.68 0.22
H20 -0.15 1.37 0.70
H21 0.40 1.19 4.57
H22 5.46 0.44 -2.89
H23 -0.82 -0.13 1.64
H24 2.86 -1.76 1.82
H25 0.69 -0.24 -1.38

Positions:
C1 -1.50 0.62 3.37
C2 -1.46 0.12 2.12
N3 -2.61 -0.29 1.70
C4 -2.70 -0.87 0.37
C5 -1.59 -0.99 -0.34
C6 -0.61 -0.33 0.14
Si7 1.19 -0.07 -0.90
C8 0.82 -0.86 -2.85
C9 2.41 -0.85 -0.12
C10 1.53 1.78 -1.13
N11 -0.42 0.32 1.23
H12 -1.97 1.93 3.47
H13 -2.15 0.03 3.98
H14 -0.41 0.85 3.77
H15 -3.56 -1.47 0.04
H16 -1.68 -1.20 -1.26
H17 -0.03 -0.34 -3.43
H18 1.87 -0.67 -3.33
H19 0.56 -1.80 -2.78
H20 2.18 -1.97 -0.15
H21 2.54 -0.52 0.80
H22 3.28 -0.90 -0.53
H23 2.37 2.00 -1.89
H24 0.50 2.33 -1.74
H25 1.51 2.28 -0.11

CC(C)c1ccc(P(C)C)[nH]1:

Energy above the relaxed shape: 3.41 eV

Forces:
C1 -0.04 -0.01 -0.03
C2 -0.39 -0.16 0.21
C3 -0.02 -0.03 -0.03
C4 6.88 3.86 -0.46
C5 2.43 0.64 -2.15
C6 1.89 0.19 -2.57
C7 0.54 -1.87 -6.08
P8 -0.05 0.10 0.35
C9 0.04 0.05 0.05
C10 0.06 0.07 0.02
N11 -14.58 -3.44 14.18
H12 0.01 0.00 0.01
H13 0.00 0.00 -0.01
H14 0.01 -0.01 -0.01
H15 -0.07 -0.08 -0.11
H16 -0.01 0.01 0.00
H17 0.01 0.01 0.00
H18 0.00 0.00 -0.01
H19 0.07 -0.03 -0.20
H20 0.19 0.09 -0.07
H21 0.02 -0.01 0.03
H22 0.01 0.01 -0.01
H23 0.01 -0.01 -0.01
H24 -0.01 0.03 0.02
H25 -0.01 0.00 0.01
H26 0.01 -0.01 0.00
H27 3.02 0.63 -3.15

Positions:
C1 0.27 2.49 2.26
C2 1.29 1.42 1.86
C3 1.50 0.42 2.99
C4 0.91 0.74 0.58
C5 1.55 0.69 -0.64
C6 0.75 -0.10 -1.51
C7 -0.37 -0.50 -0.81
P8 -1.81 -1.50 -1.24
C9 -2.34 -0.68 -2.79
C10 -1.00 -2.98 -1.96
N11 -0.04 0.07 0.24
H12 0.13 3.22 1.46
H13 -0.70 2.03 2.49
H14 0.60 3.02 3.16
H15 2.24 1.92 1.66
H16 1.85 0.93 3.89
H17 2.23 -0.34 2.71
H18 0.56 -0.08 3.24
H19 2.49 1.16 -0.86
H20 0.97 -0.34 -2.54
H21 -3.14 -1.27 -3.25
H22 -1.52 -0.58 -3.50
H23 -2.74 0.31 -2.57
H24 -1.77 -3.62 -2.40
H25 -0.27 -2.71 -2.72
H26 -0.51 -3.54 -1.17
H27 -0.93 -0.12 1.18

C=C[C@H](C)C[C@H](O)C=C:

Energy above the relaxed shape: 10.23 eV

Forces:
C1 -5.92 -8.92 16.04
C2 3.36 1.39 -2.18
C3 -8.59 2.95 -2.07
C4 2.12 6.03 -7.31
C5 -3.02 -0.19 6.23
C6 12.43 0.61 -1.91
O7 -2.23 -0.34 1.71
C8 -6.38 8.97 13.35
C9 5.06 -6.85 -15.02
H10 4.51 6.51 -16.45
H11 0.73 2.52 0.50
H12 -0.59 0.23 -0.35
H13 -0.17 -3.20 0.72
H14 0.00 -2.83 0.96
H15 -1.78 -2.43 6.46
H16 1.70 -1.54 -0.03
H17 1.71 0.84 -2.30
H18 0.94 0.67 0.06
H19 -3.50 -1.42 -1.38
H20 0.44 -0.05 -0.18
H21 1.24 -0.44 -1.41
H22 -1.43 -0.95 3.46
H23 -0.63 -1.55 1.08

Positions:
C1 -0.54 0.38 -2.30
C2 -0.61 1.06 -1.15
C3 -0.72 0.48 0.15
C4 -2.05 1.30 0.75
C5 0.30 0.59 1.07
C6 1.27 -0.35 0.89
O7 2.26 0.16 -0.47
C8 1.14 -1.77 0.65
C9 1.31 -2.63 -0.12
H10 -0.33 0.64 -3.06
H11 -0.87 -0.77 -2.33
H12 -0.12 2.05 -1.13
H13 -1.21 -0.37 -0.16
H14 -1.79 2.50 0.76
H15 -2.37 0.92 1.57
H16 -3.02 1.54 0.16
H17 -0.29 0.25 2.15
H18 0.55 1.61 1.24
H19 2.35 -0.05 1.60
H20 1.54 0.33 -1.09
H21 0.41 -1.99 1.59
H22 1.96 -2.19 -1.31
H23 0.99 -3.54 -0.50